**Calculated conformers (isolated molecules, atoms numbered as in the SMILES, hydrogens last, machine-learned potential, ±0.1 kcal/mol)**

CO[C@@H]1NCCC[C@H]1OC(F)(F)F

conformer,shape,relative energy (kcal/mol)
1,C1-O2-C3-N4 -74°; C7-C8-O9-C10 -106°; C8-O9-C10-F11 177°; O2 on C3 equatorial; O9 on C8 equatorial,0.00
2,C1-O2-C3-N4 -77°; C7-C8-O9-C10 -161°; C8-O9-C10-F11 31°; O2 on C3 equatorial; O9 on C8 equatorial,1.42
3,C1-O2-C3-N4 -73°; C7-C8-O9-C10 47°; C8-O9-C10-F11 -75°; O2 on C3 equatorial; O9 on C8 equatorial,2.95

CO[C@@H]1NCCC[C@@H]1S(=O)(=O)c1occc1N

conformer,shape,relative energy (kcal/mol)
1,C1-O2-C3-N4 -71°; C7-C8-S9-O10 -46°; C8-S9-C12-O13 -75°; C15-C16-N17-H32 -39°; O2 on C3 axial; S9 on C8 equatorial; hydrogen bond N17-H···O10 2.15 Å,0.00
2,C1-O2-C3-N4 -68°; C7-C8-S9-O10 -166°; C8-S9-C12-O13 79°; C15-C16-N17-H32 166°; O2 on C3 axial; S9 on C8 equatorial; hydrogen bond N17-H···O10 2.15 Å,0.03
3,C1-O2-C3-N4 -76°; C7-C8-S9-O10 -172°; C8-S9-C12-O13 -90°; C15-C16-N17-H32 -30°; O2 on C3 axial; S9 on C8 equatorial; hydrogen bond N17-H···O11 2.15 Å,0.50
4,C1-O2-C3-N4 -65°; C7-C8-S9-O10 -89°; C8-S9-C12-O13 -65°; C15-C16-N17-H32 34°; O2 on C3 equatorial; S9 on C8 axial; hydrogen bond N4-H···O10 2.17 Å; hydrogen bond N17-H···O10 2.17 Å,1.27
5,C1-O2-C3-N4 -73°; C7-C8-S9-O10 -170°; C8-S9-C12-O13 63°; C15-C16-N17-H32 -170°; O2 on C3 axial; S9 on C8 equatorial; hydrogen bond N17-H···O11 2.12 Å,1.70

CO[C@@H]1NCCC[C@H]1S(=O)(=O)c1occc1N

conformer,shape,relative energy (kcal/mol)
1,C1-O2-C3-N4 -74°; C7-C8-S9-O10 -52°; C8-S9-C12-O13 70°; C15-C16-N17-H32 35°; O2 on C3 equatorial; S9 on C8 equatorial; hydrogen bond N17-H···O11 2.14 Å,0.00
2,C1-O2-C3-N4 -72°; C7-C8-S9-O10 -158°; C8-S9-C12-O13 -76°; C15-C16-N17-H32 -38°; O2 on C3 equatorial; S9 on C8 equatorial; hydrogen bond N17-H···O10 2.14 Å,1.26
3,C1-O2-C3-N4 -75°; C7-C8-S9-O10 -151°; C8-S9-C12-O13 82°; C15-C16-N17-H32 163°; O2 on C3 equatorial; S9 on C8 equatorial; hydrogen bond N17-H···O10 2.13 Å,2.31
4,C1-O2-C3-N4 -155°; C7-C8-S9-O10 -180°; C8-S9-C12-O13 87°; C15-C16-N17-H32 30°; O2 on C3 axial; S9 on C8 axial; hydrogen bond N17-H···O10 2.16 Å,2.60

CO[C@@H]1NCCCCC[C@@H]1OC1CCCCC1

conformer,shape,relative energy (kcal/mol)
1,C1-O2-C3-N4 -60°; C9-C10-O11-C12 132°; C10-O11-C12-C13 -82°; O11 on C12 equatorial,0.00
2,C1-O2-C3-N4 -137°; C9-C10-O11-C12 88°; C10-O11-C12-C13 -154°; O11 on C12 equatorial,1.33
3,C1-O2-C3-N4 -158°; C9-C10-O11-C12 140°; C10-O11-C12-C13 -78°; O11 on C12 axial,1.33
4,C1-O2-C3-N4 -167°; C9-C10-O11-C12 82°; C10-O11-C12-C13 -158°; O11 on C12 axial,1.63
5,C1-O2-C3-N4 -140°; C9-C10-O11-C12 112°; C10-O11-C12-C13 -72°; O11 on C12 equatorial,1.68

CO[C@@H]1NCCCCC[C@H]1OC1CCCCC1

conformer,shape,relative energy (kcal/mol)
1,C1-O2-C3-N4 -66°; C9-C10-O11-C12 -134°; C10-O11-C12-C13 78°; O11 on C12 equatorial,0.00
2,C1-O2-C3-N4 -68°; C9-C10-O11-C12 -133°; C10-O11-C12-C13 -157°; O11 on C12 equatorial,0.96
3,C1-O2-C3-N4 -84°; C9-C10-O11-C12 -124°; C10-O11-C12-C13 -161°; O11 on C12 equatorial,2.48
4,C1-O2-C3-N4 -72°; C9-C10-O11-C12 -71°; C10-O11-C12-C13 -80°; O11 on C12 equatorial,2.86
5,C1-O2-C3-N4 -152°; C9-C10-O11-C12 -141°; C10-O11-C12-C13 -159°; O11 on C12 equatorial,3.20

COC1NCCN1

conformer,shape,relative energy (kcal/mol)
1,C1-O2-C3-N4 -174°,0.00
2,C1-O2-C3-N4 -63°,1.10
3,C1-O2-C3-N4 -168°,1.98
4,C1-O2-C3-N4 -64°,2.68
5,C1-O2-C3-N4 73°,3.39

17
COC1NCCN1 conformer 1, 0.00 kcal/mol
C 1.6617 -0.5225 1.6740
O 0.4627 0.1309 1.3031
C 0.5088 0.6323 -0.0169
N -0.6873 1.3897 -0.2727
C -1.7247 0.4292 -0.6842
C -0.9202 -0.8291 -1.0718
N 0.4990 -0.4516 -0.9711
H 2.5069 0.1721 1.6431
H 1.5280 -0.8753 2.6920
H 1.8688 -1.3639 1.0129
H 1.4100 1.2406 -0.1410
H -0.9579 1.9170 0.5452
H -2.2876 0.8319 -1.5253
H -2.4241 0.2046 0.1216
H -1.1406 -1.1816 -2.0758
H -1.1199 -1.6390 -0.3743
H 0.8162 -0.0853 -1.8589

17
COC1NCCN1 conformer 2, 1.10 kcal/mol
C -0.8455 0.7513 -1.7854
O -0.9528 1.5125 -0.5982
C -0.3321 0.9423 0.5384
N -0.8849 -0.3302 0.9571
C 0.0456 -1.3868 0.5742
C 1.3707 -0.6849 0.8065
N 1.0718 0.6626 0.3274
H -1.2809 1.3544 -2.5765
H -1.4025 -0.1870 -1.7150
H 0.1961 0.5326 -2.0197
H -0.5067 1.7055 1.2971
H -1.8295 -0.4530 0.6254
H -0.0409 -1.6928 -0.4738
H -0.0776 -2.2615 1.2090
H 2.1856 -1.1297 0.2380
H 1.6205 -0.7101 1.8712
H 1.6632 1.3745 0.7242

17
COC1NCCN1 conformer 3, 1.98 kcal/mol
C 2.3724 -0.6373 -0.1818
O 1.3622 0.3083 0.0948
C 0.2032 0.1299 -0.7197
N -0.6527 1.2698 -0.5986
C -1.4334 1.0456 0.6197
C -1.7774 -0.4253 0.4432
N -0.6236 -0.9851 -0.2874
H 2.0802 -1.6505 0.1103
H 3.2483 -0.3512 0.3926
H 2.6254 -0.6439 -1.2460
H 0.5475 -0.0049 -1.7489
H -0.1071 2.1189 -0.5794
H -0.8481 1.2027 1.5310
H -2.3104 1.6881 0.6384
H -2.6743 -0.5337 -0.1655
H -1.9333 -0.9415 1.3879
H -0.0790 -1.5899 0.3095

17
COC1NCCN1 conformer 4, 2.68 kcal/mol
C 1.6771 1.7276 0.1460
O 1.1349 0.5536 0.7185
C 0.7070 -0.3697 -0.2417
N -0.3914 0.1965 -1.0166
C -1.5788 -0.0252 -0.1773
C -1.1880 -1.1554 0.8169
N 0.2023 -1.5086 0.4936
H 2.0097 2.3501 0.9708
H 2.5352 1.4877 -0.4898
H 0.9348 2.2580 -0.4489
H 1.5314 -0.6531 -0.9034
H -0.4744 -0.3312 -1.8753
H -1.8179 0.8882 0.3620
H -2.4321 -0.2840 -0.8004
H -1.2399 -0.7950 1.8410
H -1.8259 -2.0323 0.7303
H 0.2159 -2.3072 -0.1257